**Effects of one substituent, computed (isolated molecules, 298.15 K, machine-learned potential, ±0.5 kcal/mol)**

**Bond dissociation enthalpy**

substituent	molecule	product	bond dissociation enthalpy (kcal/mol)
hydroxymethyl	C#CCC(=N)OCCO	C#C[CH2] + N=[C]OCCO	84.4
H	C#CCC(=N)OC	C#C[CH2] + CO[C]=N	83.4
carbamoyl	C#CCC(=N)OCC(N)=O	C#C[CH2] + N=[C]OCC(N)=O	83.4
nitro	C#CCC(=N)OC[N+](=O)[O-]	C#C[CH2] + N=[C]OC[N+](=O)[O-]	86.5
4-nitrophenyl	C#CCC(=N)OCc1ccc([N+](=O)[O-])cc1	C#C[CH2] + N=[C]OCc1ccc([N+](=O)[O-])cc1	83.8
isopropyl	C#CCC(=N)OCC(C)C	C#C[CH2] + CC(C)CO[C]=N	83.1

**Deprotonation enthalpy**

substituent	molecule	product	deprotonation enthalpy (kcal/mol)
dihydroxyboryl	CC(CCCl)OC(=O)CB(O)O	CC(CCCl)OC(=O)[CH-]B(O)O	344.9
formyl	CC(CCCl)OC(=O)CC=O	CC(CCCl)OC(=O)[CH-]C=O	335.9
nitro	CC(CCCl)OC(=O)C[N+](=O)[O-]	CC(CCCl)OC(=O)[CH-][N+](=O)[O-]	333.7
H	CC(=O)OC(C)CCCl	[CH2-]C(=O)OC(C)CCCl	365.4
trifluoromethyl	CC(CCCl)OC(=O)CC(F)(F)F	CC(CCCl)OC(=O)[CH-]C(F)(F)F	346.9
methoxymethyl	COCCC(=O)OC(C)CCCl	COC[CH-]C(=O)OC(C)CCCl	361.6

**Proton affinity**

substituent	molecule	product	proton affinity (kcal/mol)
2-hydroxyethyl	OCCN1CCCO1	OCCN1CCC[OH+]1	208.4
isopropenyl	C=C(C)N1CCCO1	C=C(C)N1CCC[OH+]1	194.8
difluoromethyl	FC(F)N1CCCO1	FC(F)N1CCC[OH+]1	185.4
vinyl	C=CN1CCCO1	C=CN1CCC[OH+]1	194.9
ethyl	CCN1CCCO1	CCN1CCC[OH+]1	198.3
dihydroxyboryl	OB(O)N1CCCO1	OB(O)N1CCC[OH+]1	194.5
nitro	O=[N+]([O-])N1CCCO1	O=[N+]([O-])N1CCC[OH+]1	180.4
cyclobutyl	C1CC(N2CCCO2)C1	C1CC(N2CCC[OH+]2)C1	199.7